Conformers (calculated, isolated molecules, atoms numbered as in the SMILES, hydrogens last, ±0.1 kcal/mol)

**COc1ccc([C@@H](O)CC(=O)C[N+](=O)[O-])cc1**

conformer: shape | ΔE (kcal/mol)
- 1: C1-O2-C3-C4 2°; C5-C6-C7-O8 145°; C6-C7-O8-H24 -56°; C6-C7-C9-C10 59°; C7-C9-C10-O11 73° | 0.00
- 2: C1-O2-C3-C4 1°; C5-C6-C7-O8 133°; C6-C7-O8-H24 -52°; C6-C7-C9-C10 -180°; C7-C9-C10-O11 -76° | 0.48
- 3: C1-O2-C3-C4 180°; C5-C6-C7-O8 137°; C6-C7-O8-H24 -54°; C6-C7-C9-C10 179°; C7-C9-C10-O11 -74° | 0.51
- 4: C1-O2-C3-C4 180°; C5-C6-C7-O8 137°; C6-C7-O8-H24 -52°; C6-C7-C9-C10 180°; C7-C9-C10-O11 -76° | 0.51
- 5: C1-O2-C3-C4 179°; C5-C6-C7-O8 145°; C6-C7-O8-H24 -56°; C6-C7-C9-C10 59°; C7-C9-C10-O11 73° | 0.68

**CC(=O)Nc1cccc2cc(C=O)[nH]c12**

- 1: C1-C2-N4-C5 176°; C2-N4-C5-C6 -151°; C10-C11-C12-O13 179°; hydrogen bond N14-H···O3 1.93 Å | 0.00
- 2: C1-C2-N4-C5 -176°; C2-N4-C5-C6 157°; C10-C11-C12-O13 -1°; hydrogen bond N14-H···O3 1.84 Å | 2.10
- 3: C1-C2-N4-C5 7°; C2-N4-C5-C6 99°; C10-C11-C12-O13 180° | 3.44
- 4: C1-C2-N4-C5 179°; C2-N4-C5-C6 -19°; C10-C11-C12-O13 178° | 3.48
- 5: C1-C2-N4-C5 -178°; C2-N4-C5-C6 -2°; C10-C11-C12-O13 180° | 3.68

**COC(S)(Cc1ccc(F)cc1)OC**

- 1: C1-O2-C3-S4 -178°; O2-C3-S4-H18 179°; O2-C3-C5-C6 -169°; C3-C5-C6-C7 106°; O2-C3-O13-C14 55° | 0.00
- 2: C1-O2-C3-S4 -177°; O2-C3-S4-H18 -26°; O2-C3-C5-C6 -167°; C3-C5-C6-C7 -75°; O2-C3-O13-C14 59° | 0.69
- 3: C1-O2-C3-S4 64°; O2-C3-S4-H18 70°; O2-C3-C5-C6 -60°; C3-C5-C6-C7 -105°; O2-C3-O13-C14 -171° | 0.78
- 4: C1-O2-C3-S4 173°; O2-C3-S4-H18 53°; O2-C3-C5-C6 -64°; C3-C5-C6-C7 71°; O2-C3-O13-C14 56° | 1.62
- 5: C1-O2-C3-S4 -56°; O2-C3-S4-H18 -178°; O2-C3-C5-C6 53°; C3-C5-C6-C7 76°; O2-C3-O13-C14 48° | 1.84